# Calculated conformers of CS[C@H]1SCCC[C@H]1CCn1cnnn1 (gas phase, atoms numbered as in the SMILES, hydrogens last, ±0.004 eV)

conformer	shape	energy above the lowest (eV)
1	C1-S2-C3-S4 63°; C7-C8-C9-C10 177°; C8-C9-C10-N11 59°; C9-C10-N11-C12 82°; S2 on C3 axial; C9 on C8 equatorial	0.000
2	C1-S2-C3-S4 66°; C7-C8-C9-C10 -173°; C8-C9-C10-N11 -83°; C9-C10-N11-C12 -66°; S2 on C3 axial; C9 on C8 equatorial	0.007
3	C1-S2-C3-S4 64°; C7-C8-C9-C10 -65°; C8-C9-C10-N11 -56°; C9-C10-N11-C12 -75°; S2 on C3 axial; C9 on C8 equatorial	0.049
4	C1-S2-C3-S4 65°; C7-C8-C9-C10 -68°; C8-C9-C10-N11 -58°; C9-C10-N11-C12 113°; S2 on C3 axial; C9 on C8 equatorial	0.059
5	C1-S2-C3-S4 74°; C7-C8-C9-C10 -59°; C8-C9-C10-N11 -56°; C9-C10-N11-C12 -74°; S2 on C3 equatorial; C9 on C8 axial	0.098